## Proton affinities, computed (isolated molecules, 298.15 K, ±0.6 kcal/mol)

### CNC1CSC(OCc2ccncc2)C1

ion formed: atom, proton affinity (kcal/mol)
CNC1CSC(OCc2cc[nH+]cc2)C1: N, 232.3
C[NH2+]C1CSC(OCc2ccncc2)C1: N, 230.9
CNC1C[SH+]C(OCc2ccncc2)C1: S, 209.8
CNC1CSC([OH+]Cc2ccncc2)C1: O, 197.4

### N#Cc1ccc2cc(NO)ccc2c1Cl

[NH+]#Cc1ccc2cc(NO)ccc2c1Cl: N, 201.8
N#Cc1ccc2cc([NH2+]O)ccc2c1Cl: N, 199.6

### COCNC(C(=O)O)c1ccc(C#N)cc1

COC[NH2+]C(C(=O)O)c1ccc(C#N)cc1: N, 216.3
C[OH+]CNC(C(=O)O)c1ccc(C#N)cc1: O, 210.5
COCNC(C(=O)O)c1ccc(C#[NH+])cc1: N, 197.0

### CC(=O)c1cccc(N(C)C)c1CO

CC(=O)c1cccc([NH+](C)C)c1CO: N, 230.7
CC(=[OH+])c1cccc(N(C)C)c1CO: O, 217.4

### NNC1(NCc2cnc[nH]2)CCCC1CO

NNC1(NCc2c[nH+]c[nH]2)CCCC1CO: N, 247.0
NNC1([NH2+]Cc2cnc[nH]2)CCCC1CO: N, 236.8
[NH3+]NC1(NCc2cnc[nH]2)CCCC1CO: N, 228.8
N[NH2+]C1(NCc2cnc[nH]2)CCCC1CO: N, 227.3

### COc1ccc(CC#CCC(C)=O)cc1

COc1ccc(CC#CCC(C)=[OH+])cc1: O, 207.4
C[OH+]c1ccc(CC#CCC(C)=O)cc1: O, 194.0

### CN(C)C1C(=O)NC1CO

C[NH+](C)C1C(=O)NC1CO: N, 228.8
CN(C)C1C(=[OH+])NC1CO: O, 211.4

### C#Cc1cccc(C(=O)CC=O)c1

C#Cc1cccc(C(=[OH+])CC=O)c1: O, 209.1